Electron affinities of radicals (computed, gas phase, 298.15 K, ±2 kJ/mol)

radical: anion; electron affinity (kJ/mol)
CCC1C[C](C(C)C)C(=O)O1: CCC1C[C-](C(C)C)C(=O)O1; 156.0
CC[C]1CC(C(C)C)OC1=O: CC[C-]1CC(C(C)C)OC1=O; 157.9
CC[C]1CC(C(C)(C)C)OC1=O: CC[C-]1CC(C(C)(C)C)OC1=O; 159.3
CCC1C[C](C(C)(C)C)C(=O)O1: CCC1C[C-](C(C)(C)C)C(=O)O1; 162.2
CCC1C[C](C(=O)OC)OC1=O: CCC1C[C-](C(=O)OC)OC1=O; 164.3
CC[C]1CC(C(=O)OC)OC1=O: CC[C-]1CC(C(=O)OC)OC1=O; 176.5
[CH2]C(=O)C1CC(CC)OC1=O: [CH2-]C(=O)C1CC(CC)OC1=O; 222.1
CCC1C[C](C(C)=O)C(=O)O1: CCC1C[C-](C(C)=O)C(=O)O1; 266.6